Heats of reaction (calculated, isolated molecules, 298.15 K, machine-learned potential, ±0.6 kcal/mol)

{"reaction": "CN(C)CC(O)CCN + methane (C) ⇌ CCN(C)C + NCCCO", "type": "exchange of groups with methane", "heat_of_reaction_kcal_per_mol": 6.9, "delta_g_kcal_per_mol": 4.9}
{"reaction": "CN(C)CC(O)CCN + methane (C) ⇌ CCCN + CN(C)CCO", "type": "exchange of groups with methane", "heat_of_reaction_kcal_per_mol": 7.6, "delta_g_kcal_per_mol": 5.1}
{"reaction": "CN(C)CC(O)CCN ⇌ CN(C)CC=CCN + water (O)", "type": "loss of water", "heat_of_reaction_kcal_per_mol": 12.9, "delta_g_kcal_per_mol": 1.0}
{"reaction": "CN(C)CC(O)CCN ⇌ CN(C)CC(=O)CCN + hydrogen ([H][H])", "type": "loss of hydrogen from the alcohol", "heat_of_reaction_kcal_per_mol": 16.6, "delta_g_kcal_per_mol": 7.7}
{"reaction": "COC(=O)CC(O)CF + methane (C) ⇌ CCC(O)CF + methyl formate (COC=O)", "type": "exchange of groups with methane", "heat_of_reaction_kcal_per_mol": 10.3, "delta_g_kcal_per_mol": 8.0}
{"reaction": "COC(=O)CC(O)CF + chlorine (ClCl) ⇌ O=C(CC(O)CF)OCCl + hydrogen chloride (Cl)", "type": "chlorination of a saturated carbon", "heat_of_reaction_kcal_per_mol": -26.0, "delta_g_kcal_per_mol": -25.6}
{"reaction": "COC(=O)CC(O)CF + methane (C) ⇌ fluoromethane (CF) + COC(=O)CC(C)O", "type": "exchange of groups with methane", "heat_of_reaction_kcal_per_mol": 4.7, "delta_g_kcal_per_mol": 3.6}
{"reaction": "COC(=O)CC(O)CF + water (O) ⇌ methanol (CO) + O=C(O)CC(O)CF", "type": "hydrolysis of the C(=O)-O bond", "heat_of_reaction_kcal_per_mol": 5.1, "delta_g_kcal_per_mol": 3.9}
{"reaction": "COCC(O)CBr + chlorine (ClCl) ⇌ COC(Cl)C(O)CBr + hydrogen chloride (Cl)", "type": "chlorination of a saturated carbon", "heat_of_reaction_kcal_per_mol": -33.0, "delta_g_kcal_per_mol": -32.2}
{"reaction": "COCC(O)CBr + methane (C) ⇌ CCOC + OCCBr", "type": "exchange of groups with methane", "heat_of_reaction_kcal_per_mol": 6.5, "delta_g_kcal_per_mol": 4.2}
{"reaction": "COCC(O)CBr ⇌ COCC=CBr + water (O)", "type": "loss of water", "heat_of_reaction_kcal_per_mol": 14.7, "delta_g_kcal_per_mol": 2.9}
{"reaction": "COCC(O)CBr + ammonia (N) ⇌ COCC(O)CN + hydrogen bromide (Br)", "type": "exchange of bromine for amino", "heat_of_reaction_kcal_per_mol": 4.6, "delta_g_kcal_per_mol": 5.6}
{"reaction": "COCC(O)CC(C)C ⇌ COCC=CC(C)C + water (O)", "type": "loss of water", "heat_of_reaction_kcal_per_mol": 12.5, "delta_g_kcal_per_mol": 0.9}
{"reaction": "COCC(O)CC(C)C ⇌ COC=CCC(C)C + water (O)", "type": "loss of water", "heat_of_reaction_kcal_per_mol": 8.6, "delta_g_kcal_per_mol": -2.6}
{"reaction": "COCC(O)CC(C)C + chlorine (ClCl) ⇌ COCC(O)CC(C)CCl + hydrogen chloride (Cl)", "type": "chlorination of a saturated carbon", "heat_of_reaction_kcal_per_mol": -28.8, "delta_g_kcal_per_mol": -28.1}
{"reaction": "COCC(O)CC(C)C ⇌ COCC(=O)CC(C)C + hydrogen ([H][H])", "type": "loss of hydrogen from the alcohol", "heat_of_reaction_kcal_per_mol": 16.9, "delta_g_kcal_per_mol": 7.7}
{"reaction": "COCC(O)CCO ⇌ COCC(=O)CCO + hydrogen ([H][H])", "type": "loss of hydrogen from the alcohol", "heat_of_reaction_kcal_per_mol": 15.6, "delta_g_kcal_per_mol": 6.4}
{"reaction": "COCC(O)CCO ⇌ COC=CCCO + water (O)", "type": "loss of water", "heat_of_reaction_kcal_per_mol": 8.2, "delta_g_kcal_per_mol": -3.0}
{"reaction": "COCC(O)CCO + methane (C) ⇌ 1-propanol (CCCO) + COCCO", "type": "exchange of groups with methane", "heat_of_reaction_kcal_per_mol": 7.6, "delta_g_kcal_per_mol": 4.9}
{"reaction": "COCC(O)CCO + chlorine (ClCl) ⇌ COC(Cl)C(O)CCO + hydrogen chloride (Cl)", "type": "chlorination of a saturated carbon", "heat_of_reaction_kcal_per_mol": -34.0, "delta_g_kcal_per_mol": -32.9}
{"reaction": "COCC(O)CN(C)C + methane (C) ⇌ CC(O)CN(C)C + dimethyl ether (COC)", "type": "exchange of groups with methane", "heat_of_reaction_kcal_per_mol": 4.6, "delta_g_kcal_per_mol": 3.2}
{"reaction": "COCC(O)CN(C)C + chlorine (ClCl) ⇌ COCC(O)C(Cl)N(C)C + hydrogen chloride (Cl)", "type": "chlorination of a saturated carbon", "heat_of_reaction_kcal_per_mol": -34.3, "delta_g_kcal_per_mol": -33.7}
{"reaction": "COCC(O)CN(C)C ⇌ COCC=CN(C)C + water (O)", "type": "loss of water", "heat_of_reaction_kcal_per_mol": 7.9, "delta_g_kcal_per_mol": -3.7}
{"reaction": "COCC(O)CN(C)C ⇌ COCC(=O)CN(C)C + hydrogen ([H][H])", "type": "loss of hydrogen from the alcohol", "heat_of_reaction_kcal_per_mol": 19.3, "delta_g_kcal_per_mol": 10.5}
{"reaction": "COCC(O)COC + chlorine (ClCl) ⇌ COCC(O)C(Cl)OC + hydrogen chloride (Cl)", "type": "chlorination of a saturated carbon", "heat_of_reaction_kcal_per_mol": -33.4, "delta_g_kcal_per_mol": -32.6}
{"reaction": "COCC(O)COC ⇌ COCC(=O)COC + hydrogen ([H][H])", "type": "loss of hydrogen from the alcohol", "heat_of_reaction_kcal_per_mol": 19.5, "delta_g_kcal_per_mol": 10.4}
{"reaction": "COCC(O)COC ⇌ COC=CCOC + water (O)", "type": "loss of water", "heat_of_reaction_kcal_per_mol": 8.3, "delta_g_kcal_per_mol": -2.7}
{"reaction": "COCC(O)COC + chlorine (ClCl) ⇌ COCC(O)(Cl)COC + hydrogen chloride (Cl)", "type": "chlorination of a saturated carbon", "heat_of_reaction_kcal_per_mol": -33.6, "delta_g_kcal_per_mol": -32.8}
{"reaction": "COCC(O)COOC ⇌ COCC=COOC + water (O)", "type": "loss of water", "heat_of_reaction_kcal_per_mol": 10.7, "delta_g_kcal_per_mol": -0.7}
{"reaction": "COCC(O)COOC + chlorine (ClCl) ⇌ COOCC(O)C(Cl)OC + hydrogen chloride (Cl)", "type": "chlorination of a saturated carbon", "heat_of_reaction_kcal_per_mol": -33.4, "delta_g_kcal_per_mol": -32.4}
{"reaction": "COCC(O)COOC ⇌ COCC(=O)COOC + hydrogen ([H][H])", "type": "loss of hydrogen from the alcohol", "heat_of_reaction_kcal_per_mol": 18.7, "delta_g_kcal_per_mol": 9.8}
{"reaction": "COCC(O)COOC + methane (C) ⇌ CCOC + COOCCO", "type": "exchange of groups with methane", "heat_of_reaction_kcal_per_mol": 5.9, "delta_g_kcal_per_mol": 3.4}
{"reaction": "COCC(O)CSC ⇌ COCC=CSC + water (O)", "type": "loss of water", "heat_of_reaction_kcal_per_mol": 12.3, "delta_g_kcal_per_mol": 0.8}
{"reaction": "COCC(O)CSC + methane (C) ⇌ CCOC + CSCCO", "type": "exchange of groups with methane", "heat_of_reaction_kcal_per_mol": 6.3, "delta_g_kcal_per_mol": 4.1}
{"reaction": "COCC(O)CSC + chlorine (ClCl) ⇌ COCC(O)C(Cl)SC + hydrogen chloride (Cl)", "type": "chlorination of a saturated carbon", "heat_of_reaction_kcal_per_mol": -28.0, "delta_g_kcal_per_mol": -27.1}
{"reaction": "COCC(O)CSC ⇌ COCC(=O)CSC + hydrogen ([H][H])", "type": "loss of hydrogen from the alcohol", "heat_of_reaction_kcal_per_mol": 17.0, "delta_g_kcal_per_mol": 8.0}
{"reaction": "COOCC(C)O ⇌ COOCC(C)=O + hydrogen ([H][H])", "type": "loss of hydrogen from the alcohol", "heat_of_reaction_kcal_per_mol": 16.4, "delta_g_kcal_per_mol": 7.3}
{"reaction": "COOCC(C)O + chlorine (ClCl) ⇌ COOCC(C)(O)Cl + hydrogen chloride (Cl)", "type": "chlorination of a saturated carbon", "heat_of_reaction_kcal_per_mol": -34.1, "delta_g_kcal_per_mol": -32.8}
{"reaction": "COOCC(C)O + methane (C) ⇌ ethane (CC) + COOCCO", "type": "exchange of groups with methane", "heat_of_reaction_kcal_per_mol": 7.2, "delta_g_kcal_per_mol": 6.1}
{"reaction": "COOCC(C)O ⇌ CC=COOC + water (O)", "type": "loss of water", "heat_of_reaction_kcal_per_mol": 11.2, "delta_g_kcal_per_mol": 0.0}
{"reaction": "COOCC(O)CBr ⇌ COOC=CCBr + water (O)", "type": "loss of water", "heat_of_reaction_kcal_per_mol": 10.1, "delta_g_kcal_per_mol": -1.6}
{"reaction": "COOCC(O)CBr + chlorine (ClCl) ⇌ COOC(Cl)C(O)CBr + hydrogen chloride (Cl)", "type": "chlorination of a saturated carbon", "heat_of_reaction_kcal_per_mol": -30.6, "delta_g_kcal_per_mol": -29.6}
{"reaction": "COOCC(O)CBr ⇌ C=C(O)COOC + hydrogen bromide (Br)", "type": "loss of hydrogen bromide", "heat_of_reaction_kcal_per_mol": 13.6, "delta_g_kcal_per_mol": 2.9}
{"reaction": "COOCC(O)CBr ⇌ COOCC=CBr + water (O)", "type": "loss of water", "heat_of_reaction_kcal_per_mol": 14.6, "delta_g_kcal_per_mol": 2.8}
{"reaction": "COOCC(O)CC#N ⇌ COOCC=CC#N + water (O)", "type": "loss of water", "heat_of_reaction_kcal_per_mol": 12.2, "delta_g_kcal_per_mol": 0.5}
{"reaction": "COOCC(O)CC#N + hydrogen ([H][H]) ⇌ methanol (CO) + N#CCC(O)CO", "type": "reduction of the peroxide with hydrogen", "heat_of_reaction_kcal_per_mol": -68.0, "delta_g_kcal_per_mol": -71.6}
{"reaction": "COOCC(O)CC#N + methane (C) ⇌ acetonitrile (CC#N) + COOCC(C)O", "type": "exchange of groups with methane", "heat_of_reaction_kcal_per_mol": 1.3, "delta_g_kcal_per_mol": -0.4}
{"reaction": "COOCC(O)CC#N + water (O) ⇌ COOCC(O)CC(N)=O", "type": "addition of water to the C≡N bond", "heat_of_reaction_kcal_per_mol": -18.9, "delta_g_kcal_per_mol": -7.5}